## Bond dissociation enthalpies, calculated (gas phase, 298.15 K, from a machine-learned potential, ±0.5 kcal/mol)

### CC#Cc1ccc(C2CO2)[nH]1

bond: radicals formed | bond dissociation enthalpy (kcal/mol)
C-C: [C]#CC + [c]1ccc(C2CO2)[nH]1 | 147.7
C-H: CC#Cc1[c]cc(C2CO2)[nH]1 + hydrogen atom, [H] | 119.9
C-H: CC#Cc1c[c]c(C2CO2)[nH]1 + hydrogen atom, [H] | 119.6
C-C: CC#Cc1cc[c][nH]1 + [CH]1CO1 | 117.7
C-C: methyl radical, [CH3] + [C]#Cc1ccc(C2CO2)[nH]1 | 113.8
C-H: CC#Cc1ccc(C2[CH]O2)[nH]1 + hydrogen atom, [H] | 103.1
C-H: CC#Cc1ccc([C]2CO2)[nH]1 + hydrogen atom, [H] | 97.1
N-H: CC#CC1=CC=C(C2CO2)[N]1 + hydrogen atom, [H] | 89.4
C-H: [CH2]C#Cc1ccc(C2CO2)[nH]1 + hydrogen atom, [H] | 87.1

### CC#Cc1ccc(CC)[nH]1

C-C: [C]#CC + CCc1cc[c][nH]1 | 147.8
C-H: CC#Cc1[c]cc(CC)[nH]1 + hydrogen atom, [H] | 119.8
C-H: CC#Cc1c[c]c(CC)[nH]1 + hydrogen atom, [H] | 119.3
C-C: methyl radical, [CH3] + [C]#Cc1ccc(CC)[nH]1 | 112.1
C-C: CC#Cc1cc[c][nH]1 + ethyl radical, [CH2]C | 109.8
C-H: [CH2]Cc1ccc(C#CC)[nH]1 + hydrogen atom, [H] | 101.1
N-H: CC#CC1=CC=C(CC)[N]1 + hydrogen atom, [H] | 88.6
C-H: [CH2]C#Cc1ccc(CC)[nH]1 + hydrogen atom, [H] | 86.8
C-H: CC#Cc1ccc([CH]C)[nH]1 + hydrogen atom, [H] | 84.0
C-C: [CH2]c1ccc(C#CC)[nH]1 + methyl radical, [CH3] | 73.6

### CC#Cc1ccc(CN)[nH]1

C-C: [C]#CC + NCc1cc[c][nH]1 | 147.5
C-H: CC#Cc1[c]cc(CN)[nH]1 + hydrogen atom, [H] | 119.7
C-H: CC#Cc1c[c]c(CN)[nH]1 + hydrogen atom, [H] | 119.3
C-C: methyl radical, [CH3] + [C]#Cc1ccc(CN)[nH]1 | 112.3
C-C: CC#Cc1cc[c][nH]1 + [CH2]N | 104.6
N-H: CC#Cc1ccc(C[NH])[nH]1 + hydrogen atom, [H] | 100.4
N-H: CC#CC1=CC=C(CN)[N]1 + hydrogen atom, [H] | 90.4
C-H: [CH2]C#Cc1ccc(CN)[nH]1 + hydrogen atom, [H] | 86.8
C-H: CC#Cc1ccc([CH]N)[nH]1 + hydrogen atom, [H] | 81.9
C-N: [CH2]c1ccc(C#CC)[nH]1 + amino radical, [NH2] | 71.0

### CC#Cc1ccc([N+](=O)[O-])[nH]1

C-C: [C]#CC + O=[N+]([O-])c1cc[c][nH]1 | 147.8
C-H: CC#Cc1c[c]c([N+](=O)[O-])[nH]1 + hydrogen atom, [H] | 121.7
C-C: methyl radical, [CH3] + [C]#Cc1ccc([N+](=O)[O-])[nH]1 | 120.7
C-H: CC#Cc1[c]cc([N+](=O)[O-])[nH]1 + hydrogen atom, [H] | 120.6
N-H: CC#CC1=CC=C([N+](=O)[O-])[N]1 + hydrogen atom, [H] | 95.2
C-H: [CH2]C#Cc1ccc([N+](=O)[O-])[nH]1 + hydrogen atom, [H] | 87.8
C-N: CC#Cc1cc[c][nH]1 + O=[N+][O-] | 81.0

### CC#Cc1ccc([SiH3])[nH]1

C-C: [C]#CC + [SiH3]c1cc[c][nH]1 | 147.3
C-H: CC#Cc1[c]cc([SiH3])[nH]1 + hydrogen atom, [H] | 119.8
C-H: CC#Cc1c[c]c([SiH3])[nH]1 + hydrogen atom, [H] | 118.6
C-C: methyl radical, [CH3] + [C]#Cc1ccc([SiH3])[nH]1 | 115.2
C-Si: CC#Cc1cc[c][nH]1 + [SiH3] | 107.3
N-H: CC#CC1=CC=C([SiH3])[N]1 + hydrogen atom, [H] | 93.7
Si-H: CC#Cc1ccc([SiH2])[nH]1 + hydrogen atom, [H] | 89.3
C-H: [CH2]C#Cc1ccc([SiH3])[nH]1 + hydrogen atom, [H] | 87.3

### CC(=O)Cc1ccc(C(F)(F)F)[nH]1

C-H: CC(=O)Cc1c[c]c(C(F)(F)F)[nH]1 + hydrogen atom, [H] | 120.4
C-H: CC(=O)Cc1[c]cc(C(F)(F)F)[nH]1 + hydrogen atom, [H] | 119.8
C-F: CC(=O)Cc1ccc([C](F)F)[nH]1 + fluorine atom, [F] | 119.7
C-C: CC(=O)Cc1cc[c][nH]1 + F[C](F)F | 117.8
C-C: [CH2]C(C)=O + FC(F)(F)c1cc[c][nH]1 | 107.0
C-H: [CH2]C(=O)Cc1ccc(C(F)(F)F)[nH]1 + hydrogen atom, [H] | 96.3
N-H: CC(=O)CC1=CC=C(C(F)(F)F)[N]1 + hydrogen atom, [H] | 95.5
C-C: methyl radical, [CH3] + O=[C]Cc1ccc(C(F)(F)F)[nH]1 | 86.3
C-H: CC(=O)[CH]c1ccc(C(F)(F)F)[nH]1 + hydrogen atom, [H] | 76.5
C-C: acetyl radical, C[C]=O + [CH2]c1ccc(C(F)(F)F)[nH]1 | 70.8

### CC(=O)Cc1ccc(CC(=O)O)[nH]1

C-H: CC(=O)Cc1[c]cc(CC(=O)O)[nH]1 + hydrogen atom, [H] | 119.4
C-H: CC(=O)Cc1c[c]c(CC(=O)O)[nH]1 + hydrogen atom, [H] | 119.4
O-H: CC(=O)Cc1ccc(CC([O])=O)[nH]1 + hydrogen atom, [H] | 109.7
C-O: CC(=O)Cc1ccc(C[C]=O)[nH]1 + hydroxyl radical, [OH] | 109.6
C-C: CC(=O)Cc1cc[c][nH]1 + [CH2]C(=O)O | 106.7
C-C: [CH2]C(C)=O + O=C(O)Cc1cc[c][nH]1 | 105.3
C-H: [CH2]C(=O)Cc1ccc(CC(=O)O)[nH]1 + hydrogen atom, [H] | 96.3
N-H: CC(=O)CC1=CC=C(CC(=O)O)[N]1 + hydrogen atom, [H] | 91.6
C-C: methyl radical, [CH3] + O=[C]Cc1ccc(CC(=O)O)[nH]1 | 85.1
C-C: [CH2]c1ccc(CC(C)=O)[nH]1 + O=[C]O | 77.8
C-H: CC(=O)Cc1ccc([CH]C(=O)O)[nH]1 + hydrogen atom, [H] | 75.6
C-H: CC(=O)[CH]c1ccc(CC(=O)O)[nH]1 + hydrogen atom, [H] | 74.6
C-C: acetyl radical, C[C]=O + [CH2]c1ccc(CC(=O)O)[nH]1 | 69.1

### CC(=O)Cc1ccc(OC(C)=O)[nH]1

C-H: CC(=O)Cc1c[c]c(OC(C)=O)[nH]1 + hydrogen atom, [H] | 120.8
C-H: CC(=O)Cc1[c]cc(OC(C)=O)[nH]1 + hydrogen atom, [H] | 119.5
C-C: [CH2]C(C)=O + CC(=O)Oc1cc[c][nH]1 | 105.5
C-O: CC(=O)Cc1cc[c][nH]1 + CC([O])=O | 105.1
C-H: [CH2]C(=O)Oc1ccc(CC(C)=O)[nH]1 + hydrogen atom, [H] | 98.5
C-H: [CH2]C(=O)Cc1ccc(OC(C)=O)[nH]1 + hydrogen atom, [H] | 96.2
C-C: CC(=O)Cc1ccc(O[C]=O)[nH]1 + methyl radical, [CH3] | 94.3
N-H: CC(=O)CC1=CC=C(OC(C)=O)[N]1 + hydrogen atom, [H] | 86.0
C-C: methyl radical, [CH3] + CC(=O)Oc1ccc(C[C]=O)[nH]1 | 85.0
C-H: CC(=O)[CH]c1ccc(OC(C)=O)[nH]1 + hydrogen atom, [H] | 73.2
C-C: acetyl radical, C[C]=O + [CH2]c1ccc(OC(C)=O)[nH]1 | 68.8
C-O: CC(=O)Cc1ccc([O])[nH]1 + acetyl radical, C[C]=O | 57.3